**Calculated heats of reaction (isolated molecules, 298.15 K, ±0.02 to 0.05 eV)**

reaction: type | reaction enthalpy (eV) | Gibbs energy of reaction (eV)
C#Cn1nnc(Br)n1 + [H][H] = C=Cn1nnc(Br)n1: hydrogenation of the C#C bond to C=C | -2.478 | -2.085
C#Cn1nnc(Br)n1 + Cl = C#Cn1nnc(Cl)n1 + Br: exchange of bromine for chlorine | 0.031 | 0.032
CSN1CCN(F)CC1 + ClCl = CSN1CCN(F)CC1Cl + Cl: chlorination of a saturated carbon | -1.213 | -1.192
CSN1CCN(F)CC1 + ClCl = FN1CCN(SCCl)CC1 + Cl: chlorination of a saturated carbon | -1.174 | -1.147
c1occ2c1CCS2 + O[N+](=O)[O-] = O=[N+]([O-])c1occ2c1CCS2 + O: nitration of the aromatic ring with nitric acid | -1.160 | -1.107
c1occ2c1CCS2 + ClCl = Clc1occ2c1SCC2 + Cl: chlorination of the aromatic ring | -1.146 | -1.131
c1occ2c1CCS2 + ClCl = Clc1occ2c1CCS2 + Cl: chlorination of the aromatic ring | -1.172 | -1.156
c1occ2c1CCS2 + ClCl = ClC1CSc2cocc21 + Cl: chlorination of a saturated carbon | -1.239 | -1.218
NCN1CCC(Br)CC1 + Cl = NCN1CCC(Cl)CC1 + Br: exchange of bromine for chlorine | 0.069 | 0.058
NCN1CCC(Br)CC1 + ClCl = NCN1CCC(Br)CC1Cl + Cl: chlorination of a saturated carbon | -1.579 | -1.561
NCN1CCC(Br)CC1 + ClCl = NCN1CCC(Cl)(Br)CC1 + Cl: chlorination of a saturated carbon | -1.239 | -1.209
NCN1CCC(Br)CC1 + N = NCN1CCC(N)CC1 + Br: exchange of bromine for amino | 0.222 | 0.238
C=C(C)C(CC(=O)OC)OC(C)=O + C = C=C(C)COC(C)=O + CCC(=O)OC: exchange of groups with methane | 0.224 | 0.086
C=C(C)C(CC(=O)OC)OC(C)=O + Cl = COC(=O)CC(OC(C)=O)C(C)(C)Cl: addition of hydrogen chloride to the C=C bond | -0.747 | -0.233
C=C(C)C(CC(=O)OC)OC(C)=O + ClCl = C=C(C)C(Cl)(CC(=O)OC)OC(C)=O + Cl: chlorination of a saturated carbon | -1.136 | -1.053
C=C(C)C(CC(=O)OC)OC(C)=O + Cl = COC(=O)CC(OC(C)=O)C(C)CCl: addition of hydrogen chloride to the C=C bond | -0.547 | -0.050
COc1ncccc1-c1ccccc1 + O[N+](=O)[O-] = COc1ncccc1-c1ccccc1[N+](=O)[O-] + O: nitration of the aromatic ring with nitric acid | -1.245 | -1.163
COc1ncccc1-c1ccccc1 + ClCl = COc1ncc(Cl)cc1-c1ccccc1 + Cl: chlorination of the aromatic ring | -1.221 | -1.201
COc1ncccc1-c1ccccc1 + O[N+](=O)[O-] = COc1ncccc1-c1ccc([N+](=O)[O-])cc1 + O: nitration of the aromatic ring with nitric acid | -1.341 | -1.275
COc1ncccc1-c1ccccc1 + ClCl = COc1nc(Cl)ccc1-c1ccccc1 + Cl: chlorination of the aromatic ring | -1.338 | -1.313
CP(C)C=CC=C[Si](C)(C)C + C = C=C[Si](C)(C)C + CC=CP(C)C: exchange of groups with methane | 0.414 | 0.295
CP(C)C=CC=C[Si](C)(C)C + C=C = CP(C)C1C=CC([Si](C)(C)C)CC1: Diels-Alder reaction with ethylene | -1.603 | -0.960
CP(C)C=CC=C[Si](C)(C)C + [H][H] = CP(C)C=CCC[Si](C)(C)C: hydrogenation of the C=C bond | -0.998 | -0.585
CP(C)C=CC=C[Si](C)(C)C + O = CP(C)C(O)CC=C[Si](C)(C)C: addition of water to the C=C bond | -0.186 | 0.326
O=[N+]([O-])c1ccc2ccc(Br)nc2c1 + O[N+](=O)[O-] = O=[N+]([O-])c1ccc2ccc(Br)nc2c1[N+](=O)[O-] + O: nitration of the aromatic ring with nitric acid | -0.701 | -0.628
O=[N+]([O-])c1ccc2ccc(Br)nc2c1 + ClCl = O=[N+]([O-])c1cc(Cl)c2ccc(Br)nc2c1 + Cl: chlorination of the aromatic ring | -1.202 | -1.179
O=[N+]([O-])c1ccc2ccc(Br)nc2c1 + Cl = O=[N+]([O-])c1ccc2ccc(Cl)nc2c1 + Br: exchange of bromine for chlorine | 0.024 | 0.024
O=[N+]([O-])c1ccc2ccc(Br)nc2c1 + 3 [H][H] = Nc1ccc2ccc(Br)nc2c1 + 2 O: reduction of the nitro group with hydrogen | -4.865 | -4.726
CCC(C)(C)C1(Cc2occc2SC)OC(F)(OC)CCC1O + OO = CCC(C)(C)C1(Cc2occc2S(C)=O)OC(F)(OC)CCC1O + O: oxidation of the sulfur atom with hydrogen peroxide | -2.138 | -1.999
CCC(C)(C)C1(Cc2occc2SC)OC(F)(OC)CCC1O = CCC(C)(C)C1(Cc2occc2SC)C=CCC(F)(OC)O1 + O: loss of water | 0.275 | -0.215
CCC(C)(C)C1(Cc2occc2SC)OC(F)(OC)CCC1O + C = CCC + COC1(F)CCC(O)C(Cc2occc2SC)(C(C)C)O1: exchange of groups with methane | -0.116 | -0.213
C[Si](C)(C)N1CC1C(N)=O + C = CC1CN1[Si](C)(C)C + NC=O: exchange of groups with methane | 0.461 | 0.348
C[Si](C)(C)N1CC1C(N)=O + ClCl = C[Si](C)(CCl)N1CC1C(N)=O + Cl: chlorination of a saturated carbon | -1.079 | -1.058
C[Si](C)(C)N1CC1C(N)=O + ClCl = C[Si](C)(C)N1C(Cl)C1C(N)=O + Cl: chlorination of a saturated carbon | -1.299 | -1.267
C[Si](C)(C)N1CC1C(N)=O + O = C[Si](C)(C)N1CC1C(=O)O + N: hydrolysis of the C(=O)-N bond | 0.131 | 0.150
Oc1cc2ccc(Br)cc2o1 + O[N+](=O)[O-] = O=[N+]([O-])c1c(O)oc2cc(Br)ccc12 + O: nitration of the aromatic ring with nitric acid | -1.485 | -1.388
Oc1cc2ccc(Br)cc2o1 + O[N+](=O)[O-] = O=[N+]([O-])c1cc(Br)cc2oc(O)cc12 + O: nitration of the aromatic ring with nitric acid | -1.276 | -1.210
Oc1cc2ccc(Br)cc2o1 + ClCl = Oc1cc2ccc(Br)c(Cl)c2o1 + Cl: chlorination of the aromatic ring | -1.125 | -1.101
Oc1cc2ccc(Br)cc2o1 + Cl = Oc1cc2ccc(Cl)cc2o1 + Br: exchange of bromine for chlorine | 0.050 | 0.050
Cc1coc(C#N)n1 + ClCl = N#Cc1nc(CCl)co1 + Cl: chlorination of a saturated carbon | -1.053 | -1.035
Cc1coc(C#N)n1 + O = Cc1coc(C(N)=O)n1: addition of water to the C≡N bond | -1.056 | -0.578
Cc1coc(C#N)n1 + C = C#N + Cc1coc(C)n1: exchange of groups with methane | -0.057 | -0.090
Cc1coc(C#N)n1 + O[N+](=O)[O-] = Cc1nc(C#N)oc1[N+](=O)[O-] + O: nitration of the aromatic ring with nitric acid | -0.884 | -0.846